## Calculated molecules in contact (isolated molecules, best geometry found, against the relaxed molecules far apart, ±0.4 kJ/mol)

pair: binding energy (kJ/mol), closest contact
- OB(O)OCBr with CC=O: 33.9, H···O 1.82 Å
- O=C/C=C/CF with Cl: 23.8, O···H 1.86 Å

17
OB(O)OCBr and CC=O, binding energy 33.9 kJ/mol
O -0.262 0.507 -1.347
B -1.060 0.662 -0.246
O -0.771 0.102 0.942
O -2.181 1.457 -0.386
C -3.074 1.565 0.662
Br -4.490 0.216 0.534
H -0.640 0.948 -2.110
H 0.023 -0.455 0.954
H -2.610 1.397 1.627
H -3.586 2.517 0.603
C 2.786 -0.958 -0.732
C 2.483 -1.676 0.539
O 1.471 -1.531 1.190
H 3.038 -1.686 -1.503
H 3.674 -0.343 -0.578
H 1.948 -0.344 -1.048
H 3.251 -2.380 0.898

13
O=C/C=C/CF and Cl, binding energy 23.8 kJ/mol
O 1.581 1.346 -1.683
C 1.452 0.754 -0.629
C 0.207 0.125 -0.184
C 0.155 -0.474 1.010
C -1.078 -1.094 1.571
F -0.769 -2.336 2.098
H 2.306 0.664 0.061
H -0.647 0.172 -0.847
H 1.038 -0.506 1.640
H -1.839 -1.225 0.804
H -1.479 -0.484 2.381
Cl -1.031 1.540 -3.422
H 0.106 1.519 -2.802